Calculated positions (Å) and forces (kcal/mol/Å, ±0.2), a distorted molecule. Atoms in the order of the SMILES, hydrogens last

**CC(=O)[C@H]1C=C(Cl)C1**

Energy above the relaxed shape: 75.4 kcal/mol

atom x y z Fx Fy Fz
C1 -1.024 2.077 0.761 -11.7 -96.4 -181.0
C2 -1.069 0.562 0.258 -34.2 -119.4 80.0
O3 -1.932 -0.364 0.668 77.1 117.9 -46.2
C4 0.187 0.006 -0.492 -97.0 79.1 -134.0
C5 1.401 -0.218 0.177 94.2 37.8 109.4
C6 1.397 -1.534 -0.085 32.0 3.4 9.8
Cl7 2.443 -2.814 0.375 -5.7 4.6 -5.1
C8 0.234 -1.434 -0.983 -97.8 -35.3 177.5
H9 -1.739 2.110 1.422 -89.8 24.2 75.2
H10 -0.095 2.245 1.074 84.7 23.1 27.9
H11 -1.203 2.440 -0.320 0.4 19.0 47.7
H12 0.166 0.637 -1.531 14.9 -14.0 51.6
H13 1.989 0.482 0.972 -30.7 -44.1 -50.4
H14 0.289 -1.834 -1.847 19.8 -32.7 -154.5
H15 -0.711 -2.059 -0.573 44.0 32.9 -7.9